Tautomeric equilibria, computed (isolated molecules, 298.15 K, ±2 kJ/mol)

tautomer A: tautomer B | ΔH (A to B) (kJ/mol) | ΔG (A to B) (kJ/mol)
C=C(O)Oc1csc(S(C)(=O)=O)n1: CC(=O)Oc1csc(S(C)(=O)=O)n1 | -103.0 | -106.1
COCN=C(O)c1cccc(N)c1: COCNC(=O)c1cccc(N)c1 | -47.4 | -48.9